# Calculated geometry (isolated molecules, Å, at the energy minimum)

22
C6H12O4
H -0.9585 -1.3659 2.7174
O 0.9144 0.7626 -2.9338
C 0.5073 -0.4016 0.6653
H 2.7774 -0.0512 -1.5345
C -0.4716 0.5332 -2.6596
C -1.0027 -0.4940 0.7516
H -1.3208 -1.3872 0.2075
C 1.0246 -0.3655 -0.7633
H -1.1335 1.3286 -2.9738
H 0.4954 1.7475 -1.0993
H -0.5212 0.9885 2.7214
O -1.4104 0.6527 2.8742
C -1.5049 -0.5775 2.1861
H 1.8749 0.8520 1.2118
H -2.5593 -0.8478 2.1916
O 2.4359 -0.2258 -0.6531
H 0.7773 -1.3093 -1.2611
O 0.9266 0.7720 1.3554
C 0.4682 0.7719 -1.5693
H -0.8118 -0.4764 -2.8526
H -1.4579 0.3732 0.2694
H 0.9506 -1.2800 1.1484
SMILES: OCC[C@H](O)[C@H](O)[C@@H]1CO1

22
C6H12O4
O 0.1330 0.0653 -1.4510
O 1.3384 -2.3346 -0.4893
H 1.6807 -1.5015 1.4274
H 1.4837 -3.9402 0.8919
H -0.3278 2.5458 -1.6511
O 0.6783 3.2256 0.0361
H 1.0247 3.9581 -0.4744
C 0.8763 -1.8303 0.7770
C 0.7702 -3.2491 0.4645
H -1.3036 3.5031 -0.5176
O -1.4324 -1.4979 0.1089
C 0.0814 0.3732 -0.0586
C -0.9291 1.4885 0.1127
H -0.5831 -0.6298 1.7324
H 1.0597 0.7184 0.2879
C -0.5097 2.7562 -0.5959
H 0.7574 -0.6605 -1.5662
H -1.8943 1.1566 -0.2724
H -1.0461 1.7010 1.1768
C -0.3085 -0.8943 0.7085
H -1.3522 -1.3124 -0.8347
H -0.1971 -3.6412 0.1872
SMILES: OCC[C@H](O)[C@@H](O)[C@H]1CO1